# Computed enthalpies of isomers (isolated molecules, 298.15 K)

## C15H21NO (±0.03 eV)

isomer: relative enthalpy (eV)
- O[C@@H](C1CCCCC1)[C@H]1CCc2cccnc21: 0.616
- CO/C(CC1CCC1)=N/CCc1ccccc1: 2.198
- CC(C)(C)[C@@H](NC(=O)c1ccccc1)C1CC1: 1.142
- CC(=O)Nc1cccc(/C=C/CC(C)(C)C)c1: 0.638
- CC(=O)N[C@H]1CC[C@H](c2ccc(C)cc2)CC1: 0.000

## C7H12OS (±0.008 eV)

- CS/C=C(/C)CC(C)=O: 0.000
- CS/C=C(\C)CC(C)=O: 0.047

## C5H10N2O3 (±0.02 eV)

- O/N=C/[C@@H]1CCC(O)(O)N1: 2.539
- CC(=O)NC[C@@H](N)C(=O)O: 0.000

## C12H10O2 (±0.01 eV)

- C#C[C@@H]1C[C@H](c2ccccc2)C(=O)O1: 0.018
- C#C[C@@H]1C[C@@H](c2ccccc2)C(=O)O1: 0.000

## C11H11FO2 (±0.01 eV)

- COC(=O)C/C=C\c1ccc(F)cc1: 0.048
- COC(=O)C/C=C/c1ccc(F)cc1: 0.000

## C4H6BNO3S (±0.02 eV)

- OB(O)COc1ccns1: 0.912
- N#CCSC(=O)CB(O)O: 0.000
- CSc1cc(B(O)O)on1: 1.403

## C11H8F3NO (±0.011 eV)

- N#C[C@@H](O)/C=C\c1ccc(C(F)(F)F)cc1: 0.107
- N#C[C@@H](O)/C=C/c1ccc(C(F)(F)F)cc1: 0.000

## C9H8BrFO (±0.02 eV)

- Fc1ccc(/C=C\OCBr)cc1: 0.430
- O[C@@H](Br)/C=C/c1ccc(F)cc1: 0.000